Conformers (calculated, isolated molecules, atoms numbered as in the SMILES, hydrogens last, from a machine-learned potential, ±0.004 eV)

**C=CCC[C@@](N)(C#N)OC**

| conformer | shape | energy above the lowest (eV) |
| --- | --- | --- |
| 1 | C1-C2-C3-C4 -115°; C2-C3-C4-C5 -178°; C3-C4-C5-N6 -177°; C4-C5-N6-H18 -64°; C4-C5-O9-C10 -177° | 0.000 |
| 2 | C1-C2-C3-C4 125°; C2-C3-C4-C5 -69°; C3-C4-C5-N6 71°; C4-C5-N6-H18 -64°; C4-C5-O9-C10 -176° | 0.017 |
| 3 | C1-C2-C3-C4 117°; C2-C3-C4-C5 179°; C3-C4-C5-N6 -61°; C4-C5-N6-H18 -180°; C4-C5-O9-C10 -63° | 0.035 |
| 4 | C1-C2-C3-C4 -118°; C2-C3-C4-C5 177°; C3-C4-C5-N6 65°; C4-C5-N6-H18 178°; C4-C5-O9-C10 -58° | 0.039 |
| 5 | C1-C2-C3-C4 118°; C2-C3-C4-C5 180°; C3-C4-C5-N6 -60°; C4-C5-N6-H18 -41°; C4-C5-O9-C10 -175° | 0.057 |

**CN(C(=O)Nc1nncs1)[C@@H]1CCN[C@@H](C=O)C1**

| conformer | shape | energy above the lowest (eV) |
| --- | --- | --- |
| 1 | C1-N2-C3-O4 170°; N2-C3-N5-C6 -180°; C3-N5-C6-N7 179°; C1-N2-C11-C12 57°; N14-C15-C16-O17 -13°; N2 on C11 equatorial; C16 on C15 axial | 0.000 |
| 2 | C1-N2-C3-O4 -8°; N2-C3-N5-C6 179°; C3-N5-C6-N7 180°; C1-N2-C11-C12 39°; N14-C15-C16-O17 -9°; N2 on C11 equatorial; C16 on C15 axial | 0.061 |
| 3 | C1-N2-C3-O4 8°; N2-C3-N5-C6 -178°; C3-N5-C6-N7 179°; C1-N2-C11-C12 82°; N14-C15-C16-O17 131°; N2 on C11 equatorial; C16 on C15 axial | 0.088 |
| 4 | C1-N2-C3-O4 0°; N2-C3-N5-C6 179°; C3-N5-C6-N7 -177°; C1-N2-C11-C12 70°; N14-C15-C16-O17 -10°; N2 on C11 equatorial; C16 on C15 axial | 0.096 |
| 5 | C1-N2-C3-O4 -7°; N2-C3-N5-C6 173°; C3-N5-C6-N7 -174°; C1-N2-C11-C12 -89°; N14-C15-C16-O17 -11°; hydrogen bond N5-H···N14 1.76 Å | 0.206 |

**CN(C(=O)Nc1nncs1)[C@@H]1CCN[C@H](C=O)C1**

| conformer | shape | energy above the lowest (eV) |
| --- | --- | --- |
| 1 | C1-N2-C3-O4 173°; N2-C3-N5-C6 -180°; C3-N5-C6-N7 179°; C1-N2-C11-C12 59°; N14-C15-C16-O17 -20°; N2 on C11 equatorial; C16 on C15 equatorial | 0.000 |
| 2 | C1-N2-C3-O4 178°; N2-C3-N5-C6 -179°; C3-N5-C6-N7 179°; C1-N2-C11-C12 65°; N14-C15-C16-O17 -134°; N2 on C11 equatorial; C16 on C15 equatorial | 0.004 |
| 3 | C1-N2-C3-O4 -174°; N2-C3-N5-C6 -179°; C3-N5-C6-N7 -180°; C1-N2-C11-C12 67°; N14-C15-C16-O17 -134°; N2 on C11 equatorial; C16 on C15 equatorial | 0.004 |
| 4 | C1-N2-C3-O4 1°; N2-C3-N5-C6 -177°; C3-N5-C6-N7 177°; C1-N2-C11-C12 -113°; N14-C15-C16-O17 -141°; N2 on C11 equatorial; C16 on C15 equatorial | 0.156 |
| 5 | C1-N2-C3-O4 -174°; N2-C3-N5-C6 179°; C3-N5-C6-N7 -178°; C1-N2-C11-C12 69°; N14-C15-C16-O17 -131° | 0.194 |

**CN(C)C(C)(C)CC(N)=O**

| conformer | shape | energy above the lowest (eV) |
| --- | --- | --- |
| 1 | C1-N2-C4-C5 50°; N2-C4-C7-C8 -66°; C4-C7-C8-N9 51°; C7-C8-N9-H25 -18°; hydrogen bond N9-H···N2 2.03 Å | 0.000 |
| 2 | C1-N2-C4-C5 -69°; N2-C4-C7-C8 -164°; C4-C7-C8-N9 115°; C7-C8-N9-H25 -3° | 0.167 |
| 3 | C1-N2-C4-C5 -167°; N2-C4-C7-C8 -168°; C4-C7-C8-N9 111°; C7-C8-N9-H25 -1° | 0.168 |

**C=CO[C@@H](Cl)/C=C\c1ccc([N+](=O)[O-])cc1**

| conformer | shape | energy above the lowest (eV) |
| --- | --- | --- |
| 1 | C1-C2-O3-C4 -7°; C2-O3-C4-Cl5 77°; O3-C4-C6-C7 138°; C6-C7-C8-C9 40°; C10-C11-N12-O13 -180° | 0.000 |
| 2 | C1-C2-O3-C4 -4°; C2-O3-C4-Cl5 76°; O3-C4-C6-C7 105°; C6-C7-C8-C9 -41°; C10-C11-N12-O13 -2° | 0.023 |
| 3 | C1-C2-O3-C4 -177°; C2-O3-C4-Cl5 71°; O3-C4-C6-C7 138°; C6-C7-C8-C9 41°; C10-C11-N12-O13 -1° | 0.036 |
| 4 | C1-C2-O3-C4 172°; C2-O3-C4-Cl5 72°; O3-C4-C6-C7 137°; C6-C7-C8-C9 42°; C10-C11-N12-O13 179° | 0.039 |
| 5 | C1-C2-O3-C4 -174°; C2-O3-C4-Cl5 72°; O3-C4-C6-C7 104°; C6-C7-C8-C9 -42°; C10-C11-N12-O13 -179° | 0.062 |

**CS(=O)(=O)[C@H]1C=C[C@H](c2ccc(Cl)cc2)C=C1**

| conformer | shape | energy above the lowest (eV) |
| --- | --- | --- |
| 1 | C1-S2-C5-C6 -64°; C7-C8-C9-C10 -62° | 0.000 |
| 2 | C1-S2-C5-C6 179°; C7-C8-C9-C10 -61° | 0.102 |